**Calculated reaction enthalpies from bond strengths (gas phase, 298.15 K, bond dissociation enthalpies in kJ/mol, machine-learned potential, ±2 kJ/mol)**

O=CC(C=CC1CC1)C(F)(F)F + S -> SC1CC1 + C=CC(C=O)C(F)(F)F; broken C-C in O=CC(C=CC1CC1)C(F)(F)F 466.0, S-H in S 380.5; formed C-S in SC1CC1 349.3, C-H in C=CC(C=O)C(F)(F)F 467.2; ΔH 846.5 - 816.5 = 30.0 kJ/mol